A distorted molecule, computed positions (Å) and forces (kJ/mol/Å, ±0.9). Atoms in the order of the SMILES, hydrogens last

**N#CC(=N)CO**

Energy above the relaxed shape: 116.3 kJ/mol

10
positions, forces
N -1.910 0.503 -2.104 437.6 -203.1 394.8
C -1.044 0.115 -1.317 -676.6 300.3 -599.0
C -0.089 -0.228 -0.419 385.9 10.4 332.5
N 0.707 -1.237 -0.548 -47.3 129.7 112.3
C 0.181 0.674 0.806 -541.1 -29.5 25.0
O 1.076 0.177 1.656 210.8 -136.4 55.7
H 0.406 -1.630 -1.386 -7.7 -173.8 -179.0
H 0.310 1.735 0.554 14.4 -35.5 -10.0
H -0.986 0.617 1.390 269.8 45.0 -149.4
H 1.433 -0.679 1.310 -45.8 93.0 17.0